Conformers, calculated (isolated molecules, atoms numbered as in the SMILES, hydrogens last, from a machine-learned potential, ±0.4 kJ/mol)

**CC(=O)O/N=C(\C(=O)C=O)[C@H]1C[C@H](C(F)(F)F)S1**

| conformer | shape | relative energy (kJ/mol) |
| --- | --- | --- |
| 1 | C1-C2-O4-N5 178°; C2-O4-N5-C6 161°; N5-C6-C7-O8 126°; C6-C7-C9-O10 -10°; N5-C6-C11-C12 16° | 0.0 |
| 2 | C1-C2-O4-N5 -179°; C2-O4-N5-C6 168°; N5-C6-C7-O8 124°; C6-C7-C9-O10 -15°; N5-C6-C11-C12 14° | 2.0 |
| 3 | C1-C2-O4-N5 180°; C2-O4-N5-C6 -174°; N5-C6-C7-O8 -127°; C6-C7-C9-O10 21°; N5-C6-C11-C12 -1° | 2.1 |
| 4 | C1-C2-O4-N5 -2°; C2-O4-N5-C6 168°; N5-C6-C7-O8 127°; C6-C7-C9-O10 -18°; N5-C6-C11-C12 17° | 3.4 |
| 5 | C1-C2-O4-N5 0°; C2-O4-N5-C6 -174°; N5-C6-C7-O8 -128°; C6-C7-C9-O10 28°; N5-C6-C11-C12 1° | 3.6 |

**CP(C)CC(=O)NC[SiH3]**

| conformer | shape | relative energy (kJ/mol) |
| --- | --- | --- |
| 1 | C1-P2-C4-C5 169°; P2-C4-C5-O6 -125°; C4-C5-N7-C8 -175°; C5-N7-C8-Si9 90° | 0.0 |
| 2 | C1-P2-C4-C5 64°; P2-C4-C5-O6 -72°; C4-C5-N7-C8 -176°; C5-N7-C8-Si9 130° | 0.2 |
| 3 | C1-P2-C4-C5 57°; P2-C4-C5-O6 -75°; C4-C5-N7-C8 -177°; C5-N7-C8-Si9 91° | 0.4 |
| 4 | C1-P2-C4-C5 61°; P2-C4-C5-O6 -74°; C4-C5-N7-C8 -179°; C5-N7-C8-Si9 -99° | 1.4 |
| 5 | C1-P2-C4-C5 70°; P2-C4-C5-O6 -129°; C4-C5-N7-C8 180°; C5-N7-C8-Si9 -121° | 1.6 |